Heats of reaction, computed (isolated molecules, 298.15 K, machine-learned potential, ±3 kJ/mol):

| reaction | type | reaction enthalpy (kJ/mol) | ΔG (kJ/mol) |
| --- | --- | --- | --- |
| O=Cc1ccc(O)nc1 + C#N -> N#CC(O)c1ccc(O)nc1 | addition of hydrogen cyanide to the carbonyl group | -33 | 12 |
| OCCc1ncnc2c1CCC2 -> C=Cc1ncnc2c1CCC2 + O | loss of water | 40 | -9 |
| C=CCc1ccc(F)cc1 + O -> CC(O)Cc1ccc(F)cc1 | addition of water to the C=C bond | -58 | -11 |
| C=CC=NP(C)C + Br -> CC(Br)C=NP(C)C | addition of hydrogen bromide to the C=C bond | -63 | -19 |
| O=C(O)CSSCC1CC1 + ClCl -> O=C(O)C(Cl)SSCC1CC1 + Cl | chlorination of a saturated carbon | -102 | -99 |
| NCCC(N)CC(F)(F)F + C -> CCC(F)(F)F + NCCCN | exchange of groups with methane | 18 | 8 |